Bonds broken and formed, calculated (isolated molecules, 298.15 K, bond dissociation enthalpies in kJ/mol, from a machine-learned potential, ±2 kJ/mol):

CC(C)(C)C(N)C1CO1 + F -> CC(C)(C)C(N)F + C1CO1
Broken: C-C in CC(C)(C)C(N)C1CO1 374.3, F-H in F 570.3
Formed: C-F in CC(C)(C)C(N)F 485.6, C-H in C1CO1 434.8
ΔH = 944.6 - 920.4 = 24.2 kJ/mol